# Effects of one substituent (computed, gas phase, 298.15 K, from a machine-learned potential, ±0.5 kcal/mol)

## Bond dissociation enthalpy

substituent	molecule	product	bond dissociation enthalpy (kcal/mol)
2-thienyl	COC(=S)Cc1cccs1	CO[C]=S + [CH2]c1cccs1	74.2
4-nitrophenyl	COC(=S)Cc1ccc([N+](=O)[O-])cc1	CO[C]=S + [CH2]c1ccc([N+](=O)[O-])cc1	76.7
4-fluorophenyl	COC(=S)Cc1ccc(F)cc1	CO[C]=S + [CH2]c1ccc(F)cc1	77.6
methylthio	COC(=S)CSC	CO[C]=S + [CH2]SC	82.0
trifluoromethoxy	COC(=S)COC(F)(F)F	CO[C]=S + [CH2]OC(F)(F)F	86.5

substituent	molecule	product	bond dissociation enthalpy (kcal/mol)
2-thienyl	O=C(CS)SCc1cccs1	O=C([S])CS + [CH2]c1cccs1	59.5
hydroxy	O=C(CS)SCO	O=C([S])CS + [CH2]O	73.0
H	CSC(=O)CS	[CH3] + O=C([S])CS	74.5
ethyl	CCCSC(=O)CS	[CH2]CC + O=C([S])CS	75.3
methoxymethyl	COCCSC(=O)CS	[CH2]COC + O=C([S])CS	75.5

## Esterification with methanol with CO

substituent	molecule	product	reaction enthalpy (kcal/mol)
acetamido	CC(=O)NCOC(=O)O	COC(=O)OCNC(C)=O + O	-7.2
trifluoromethyl	O=C(O)OCC(F)(F)F	COC(=O)OCC(F)(F)F + O	-5.1
methylthio	CSCOC(=O)O	COC(=O)OCSC + O	-4.7
phenyl	O=C(O)OCc1ccccc1	COC(=O)OCc1ccccc1 + O	-4.6
H	COC(=O)O	COC(=O)OC + O	-4.6